A distorted molecule: computed positions (Å) and forces (eV/Å, ±0.009); atoms in the order of the SMILES, hydrogens last

**C#C[C@H]1CCC[C@@H](OP(=O)(O)O)C1**

Energy above the relaxed shape: 1.601 eV

atom,x (Å),y (Å),z (Å),Fx (eV/Å),Fy (eV/Å),Fz (eV/Å)
C1,-0.533,-2.429,-1.396,-5.294,-4.136,-6.989
C2,0.078,-1.946,-0.557,3.901,3.000,5.476
C3,0.931,-1.421,0.505,-1.921,-0.873,1.723
C4,2.142,-0.841,-0.030,2.928,3.542,0.003
C5,1.927,0.525,-0.816,-0.053,-1.183,1.345
C6,1.339,1.596,0.142,-1.937,-3.577,0.006
C7,-0.028,0.959,0.718,2.972,1.336,4.337
O8,-0.927,0.866,-0.266,-0.699,-0.431,-3.660
P9,-2.443,0.752,-0.065,-3.708,1.475,1.503
O10,-2.802,0.863,1.377,0.318,-0.242,-1.813
O11,-2.972,-0.468,-0.894,3.595,-2.572,-0.328
O12,-3.181,1.880,-0.987,1.729,-1.925,-0.125
C13,0.200,-0.408,1.430,-1.477,-0.121,-1.941
H14,-1.136,-2.939,-2.189,1.087,0.884,1.301
H15,1.181,-2.278,1.158,-0.070,0.174,-0.364
H16,2.860,-0.546,0.797,-0.768,-0.661,-0.586
H17,2.676,-1.486,-0.679,0.452,-0.872,-0.571
H18,2.882,0.846,-1.222,0.021,0.001,-0.105
H19,1.261,0.243,-1.621,-0.270,0.573,-0.384
H20,1.045,2.431,-0.429,0.098,1.476,-0.145
H21,2.003,1.702,0.990,0.133,0.692,-0.037
H22,-0.474,1.605,1.544,0.778,-0.404,-1.012
H23,-2.150,-1.153,-1.019,-2.663,1.997,0.455
H24,-3.555,2.520,-0.428,-0.699,1.372,1.109
H25,0.774,-0.291,2.310,0.628,0.331,0.919
H26,-0.820,-0.771,1.716,0.919,0.142,-0.114